Bonds broken and formed (computed, gas phase, 298.15 K, bond dissociation enthalpies in kJ/mol, machine-learned potential, ±2 kJ/mol)

CC(=O)C(=C=O)CO + hydrogen chloride (Cl) -> chloromethane (CCl) + O=C=C(C=O)CO; broken C-C in CC(=O)C(=C=O)CO 365, Cl-H in hydrogen chloride (Cl) 431; formed C-Cl in chloromethane (CCl) 350, C-H in O=C=C(C=O)CO 384; ΔH 796 - 734 = 62 kJ/mol